Conformers, calculated (gas phase, atoms numbered as in the SMILES, hydrogens last, ±0.4 kJ/mol)

O=C(O)C[C@@H](Cl)C(F)F:

conformer: shape | relative energy (kJ/mol)
- 1: O1-C2-O3-H10 1°; O1-C2-C4-C5 25°; C2-C4-C5-Cl6 74°; C4-C5-C7-F8 65° | 0.00
- 2: O1-C2-O3-H10 0°; O1-C2-C4-C5 -2°; C2-C4-C5-Cl6 170°; C4-C5-C7-F8 -59° | 3.39
- 3: O1-C2-O3-H10 1°; O1-C2-C4-C5 -136°; C2-C4-C5-Cl6 63°; C4-C5-C7-F8 66° | 3.97
- 4: O1-C2-O3-H10 0°; O1-C2-C4-C5 -36°; C2-C4-C5-Cl6 160°; C4-C5-C7-F8 52° | 6.79
- 5: O1-C2-O3-H10 0°; O1-C2-C4-C5 30°; C2-C4-C5-Cl6 71°; C4-C5-C7-F8 -59° | 7.43

O=C(O)C[C@@H](Cl)C1CCC1:

- 1: O1-C2-O3-H11 0°; O1-C2-C4-C5 33°; C2-C4-C5-Cl6 69°; C4-C5-C7-C8 174° | 0.00
- 2: O1-C2-O3-H11 -1°; O1-C2-C4-C5 -16°; C2-C4-C5-Cl6 167°; C4-C5-C7-C8 -173° | 1.38
- 3: O1-C2-O3-H11 -1°; O1-C2-C4-C5 -34°; C2-C4-C5-Cl6 164°; C4-C5-C7-C8 176° | 1.81
- 4: O1-C2-O3-H11 2°; O1-C2-C4-C5 -133°; C2-C4-C5-Cl6 60°; C4-C5-C7-C8 173° | 2.08
- 5: O1-C2-O3-H11 0°; O1-C2-C4-C5 32°; C2-C4-C5-Cl6 69°; C4-C5-C7-C8 -172° | 2.80